Calculated conformers (gas phase, atoms numbered as in the SMILES, hydrogens last, from a machine-learned potential, ±0.4 kJ/mol):

C#CC/C(O)=C/[N+](=O)[O-]

conformer	shape	relative energy (kJ/mol)
1	C2-C3-C4-O5 -180°; C3-C4-O5-H13 -180°; C4-C6-N7-O8 -180°; hydrogen bond O5-H···O9 1.69 Å	0.0
2	C2-C3-C4-O5 -66°; C3-C4-O5-H13 179°; C4-C6-N7-O8 0°; hydrogen bond O5-H···O8 1.71 Å	7.1

14
C#CC/C(O)=C/[N+](=O)[O-] conformer 1, 0.0 kJ/mol
C 1.594 -0.163 2.511
C 1.217 0.474 1.562
C 0.761 1.247 0.414
C -0.146 0.509 -0.526
O -0.519 1.261 -1.549
C -0.520 -0.773 -0.322
N -1.380 -1.452 -1.226
O -1.675 -2.608 -0.977
O -1.798 -0.845 -2.233
H 1.931 -0.721 3.350
H 1.615 1.598 -0.168
H 0.228 2.139 0.746
H -1.105 0.693 -2.101
H -0.201 -1.359 0.519

14
C#CC/C(O)=C/[N+](=O)[O-] conformer 2, 7.1 kJ/mol
C -2.527 1.144 -1.575
C -1.364 0.851 -1.472
C 0.043 0.478 -1.336
C 0.403 0.200 0.094
O 0.343 1.260 0.878
C 0.756 -1.045 0.486
N 1.101 -1.339 1.833
O 1.072 -0.420 2.674
O 1.411 -2.485 2.107
H -3.551 1.407 -1.666
H 0.257 -0.399 -1.943
H 0.674 1.295 -1.688
H 0.586 0.947 1.778
H 0.795 -1.893 -0.171

C1CC[C@H]2CNCC[C@@H]2C1

conformer	shape	relative energy (kJ/mol)
1	C5 on C4 equatorial; C8 on C9 equatorial; C3 on C4 equatorial; C10 on C9 equatorial	0.0
2	differs in other angles	27.8
3	differs in other angles	28.1

O=C(Nc1csnn1)c1ccnnc1

conformer	shape	relative energy (kJ/mol)
1	O1-C2-N3-C4 0°; C2-N3-C4-C5 0°; O1-C2-C9-C10 0°	0.0
2	O1-C2-N3-C4 0°; C2-N3-C4-C5 4°; O1-C2-C9-C10 -153°	1.7
3	O1-C2-N3-C4 -161°; C2-N3-C4-C5 21°; O1-C2-C9-C10 40°	25.9
4	O1-C2-N3-C4 -163°; C2-N3-C4-C5 27°; O1-C2-C9-C10 -132°	27.0

19
O=C(Nc1csnn1)c1ccnnc1 conformer 1, 0.0 kJ/mol
O -0.252 1.686 0.319
C -0.087 0.502 0.091
N -1.006 -0.255 -0.568
C -2.219 0.220 -1.053
C -2.753 1.481 -0.987
S -4.250 1.409 -1.761
N -4.112 -0.216 -2.122
N -2.999 -0.700 -1.689
C 1.159 -0.205 0.529
C 2.122 0.528 1.193
C 3.272 -0.145 1.590
N 3.488 -1.440 1.366
N 2.562 -2.151 0.728
C 1.441 -1.557 0.326
H -0.840 -1.232 -0.740
H -2.325 2.358 -0.540
H 1.971 1.580 1.387
H 4.069 0.365 2.113
H 0.760 -2.228 -0.181

19
O=C(Nc1csnn1)c1ccnnc1 conformer 2, 1.7 kJ/mol
O 0.663 -0.044 1.781
C 0.258 0.031 0.637
N 0.092 -1.057 -0.169
C 0.358 -2.368 0.209
C 0.749 -2.863 1.426
S 0.893 -4.534 1.240
N 0.452 -4.507 -0.369
N 0.202 -3.306 -0.768
C -0.097 1.341 0.013
C -1.009 1.509 -1.007
C -1.233 2.813 -1.445
N -0.617 3.878 -0.943
N 0.266 3.718 0.046
C 0.508 2.498 0.511
H -0.137 -0.935 -1.141
H 0.937 -2.318 2.332
H -1.563 0.687 -1.441
H -1.943 3.025 -2.232
H 1.222 2.432 1.320

19
O=C(Nc1csnn1)c1ccnnc1 conformer 3, 25.9 kJ/mol
O -2.692 0.488 -0.642
C -1.616 0.039 -0.305
N -1.531 -1.066 0.505
C -0.462 -1.522 1.274
C 0.639 -0.849 1.740
S 1.553 -1.948 2.633
N 0.468 -3.197 2.399
N -0.525 -2.828 1.666
C -0.346 0.642 -0.812
C -0.233 2.011 -0.913
C 0.958 2.507 -1.439
N 1.957 1.736 -1.862
N 1.827 0.410 -1.810
C 0.720 -0.119 -1.297
H -2.415 -1.518 0.683
H 0.913 0.181 1.603
H -1.035 2.663 -0.601
H 1.131 3.569 -1.533
H 0.689 -1.200 -1.291

19
O=C(Nc1csnn1)c1ccnnc1 conformer 4, 27.0 kJ/mol
O -1.811 0.868 2.095
C -1.086 0.306 1.303
N -0.717 -1.005 1.480
C 0.332 -1.707 0.891
C 1.526 -1.238 0.404
S 2.390 -2.566 -0.167
N 1.202 -3.657 0.278
N 0.190 -3.063 0.807
C -0.614 1.004 0.069
C -0.655 0.447 -1.192
C -0.251 1.259 -2.249
N 0.185 2.508 -2.099
N 0.216 3.049 -0.881
C -0.188 2.330 0.162
H -1.193 -1.473 2.236
H 1.894 -0.228 0.379
H -0.989 -0.567 -1.365
H -0.265 0.901 -3.269
H -0.166 2.833 1.118

C#Cc1c(S)cccc1C=O

conformer	shape	relative energy (kJ/mol)
1	C3-C4-S5-H13 0°; C8-C9-C10-O11 1°	0.0
2	C3-C4-S5-H13 0°; C8-C9-C10-O11 -180°	8.7

17
C#Cc1c(S)cccc1C=O conformer 1, 0.0 kJ/mol
C 0.431 -1.356 2.766
C 0.216 -0.850 1.691
C -0.079 -0.275 0.416
C -1.314 -0.535 -0.207
S -2.566 -1.549 0.489
C -1.583 0.034 -1.453
C -0.652 0.849 -2.081
C 0.566 1.112 -1.472
C 0.853 0.555 -0.232
C 2.164 0.854 0.400
O 2.995 1.570 -0.111
H 0.635 -1.796 3.712
H -1.907 -1.848 1.614
H -2.533 -0.168 -1.929
H -0.882 1.277 -3.046
H 1.310 1.743 -1.935
H 2.345 0.383 1.377

17
C#Cc1c(S)cccc1C=O conformer 2, 8.7 kJ/mol
C 2.342 -1.132 -1.752
C 1.439 -0.698 -1.077
C 0.433 -0.237 -0.177
C 0.540 -0.535 1.194
S 1.857 -1.460 1.891
C -0.442 -0.085 2.083
C -1.521 0.656 1.637
C -1.634 0.956 0.284
C -0.674 0.517 -0.618
C -0.891 0.885 -2.038
O -0.177 0.594 -2.966
H 3.109 -1.487 -2.394
H 2.514 -1.660 0.742
H -0.345 -0.323 3.134
H -2.269 0.997 2.338
H -2.472 1.534 -0.083
H -1.811 1.478 -2.197

CO[C@H](Cc1ccc(C(F)(F)F)cc1)N=O

conformer	shape	relative energy (kJ/mol)
1	C1-O2-C3-C4 -161°; O2-C3-C4-C5 70°; C3-C4-C5-C6 -79°; C7-C8-C9-F10 -151°; O2-C3-N15-O16 1°	0.0
2	C1-O2-C3-C4 -172°; O2-C3-C4-C5 66°; C3-C4-C5-C6 -84°; C7-C8-C9-F10 -79°; O2-C3-N15-O16 -162°	0.7
3	C1-O2-C3-C4 -176°; O2-C3-C4-C5 173°; C3-C4-C5-C6 -83°; C7-C8-C9-F10 154°; O2-C3-N15-O16 -146°	4.0
4	C1-O2-C3-C4 -172°; O2-C3-C4-C5 -62°; C3-C4-C5-C6 -101°; C7-C8-C9-F10 -93°; O2-C3-N15-O16 -169°	5.3
5	C1-O2-C3-C4 -163°; O2-C3-C4-C5 168°; C3-C4-C5-C6 95°; C7-C8-C9-F10 -92°; O2-C3-N15-O16 0°	6.5

Fc1cccc(/C=C/CBr)c1

conformer	shape	relative energy (kJ/mol)
1	C5-C6-C7-C8 174°; C7-C8-C9-Br10 -115°	0.0
2	C5-C6-C7-C8 -14°; C7-C8-C9-Br10 -114°	0.5
3	C5-C6-C7-C8 -169°; C7-C8-C9-Br10 0°	5.9

19
Fc1cccc(/C=C/CBr)c1 conformer 1, 0.0 kJ/mol
F -3.128 -1.691 0.983
C -2.413 -0.626 0.586
C -3.071 0.577 0.389
C -2.319 1.668 -0.027
C -0.950 1.542 -0.233
C -0.301 0.323 -0.024
C 1.145 0.243 -0.252
C 1.934 -0.807 0.003
C 3.391 -0.784 -0.254
Br 3.856 -2.068 -1.663
C -1.057 -0.780 0.391
H -4.136 0.641 0.553
H -2.804 2.619 -0.193
H -0.373 2.397 -0.559
H 1.599 1.139 -0.662
H 1.531 -1.727 0.410
H 3.977 -1.101 0.603
H 3.734 0.183 -0.606
H -0.613 -1.750 0.555

19
Fc1cccc(/C=C/CBr)c1 conformer 2, 0.5 kJ/mol
F 0.210 -3.207 -2.452
C -0.112 -2.446 -1.393
C -0.928 -2.975 -0.413
C -1.244 -2.168 0.677
C -0.758 -0.873 0.767
C 0.060 -0.349 -0.241
C 0.589 1.019 -0.203
C 0.177 2.000 0.609
C 0.763 3.359 0.570
Br 1.724 3.733 2.240
C 0.390 -1.160 -1.329
H -1.294 -3.987 -0.503
H -1.871 -2.561 1.464
H -1.001 -0.274 1.632
H 1.374 1.239 -0.919
H -0.610 1.833 1.332
H 1.492 3.473 -0.224
H 0.013 4.141 0.510
H 1.025 -0.796 -2.125

19
Fc1cccc(/C=C/CBr)c1 conformer 3, 5.9 kJ/mol
F -0.148 -3.708 -0.074
C 0.058 -2.522 0.522
C 0.391 -2.505 1.867
C 0.613 -1.271 2.464
C 0.500 -0.100 1.725
C 0.155 -0.133 0.372
C 0.035 1.137 -0.355
C -0.475 1.291 -1.578
C -0.617 2.566 -2.340
Br 0.010 4.149 -1.412
C -0.063 -1.376 -0.235
H 0.476 -3.433 2.412
H 0.878 -1.224 3.511
H 0.677 0.856 2.199
H 0.383 2.015 0.176
H -0.852 0.431 -2.124
H -1.660 2.763 -2.578
H -0.053 2.532 -3.268
H -0.308 -1.467 -1.282